Computed positions (Å), displacements from the relaxed shape (Å), forces (eV/Å, ±0.009) and work on the way back, half of force times distance (eV), distorted molecules. Atoms in the order of the SMILES, hydrogens last

FC(F)CC=C=Cc1ccccc1

23
positions, displacements, forces, work
F -0.432 -3.071 3.672 -0.005 -0.036 -0.026 -0.062 1.198 -0.015 0.021
C -0.219 -1.766 3.232 -0.006 0.010 -0.003 -0.193 -0.527 1.074 0.004
F -0.157 -0.922 4.339 0.022 0.033 0.020 -0.193 -0.920 -0.757 0.025
C 1.084 -1.739 2.524 -0.017 -0.023 0.025 0.690 1.224 -0.971 0.032
C 1.365 -0.317 1.982 -0.020 0.010 -0.016 0.123 -0.451 1.038 0.012
C 1.429 -0.033 0.708 0.002 -0.017 -0.021 -0.114 -0.193 1.842 0.018
C 1.479 0.279 -0.541 0.013 0.002 0.009 -0.064 0.105 -1.177 0.006
C 0.341 0.691 -1.348 0.030 -0.011 0.007 -0.774 0.253 -0.952 0.016
C -0.927 0.908 -0.815 0.024 -0.001 -0.025 -0.626 -0.414 1.882 0.031
C -2.027 1.264 -1.572 -0.008 -0.039 0.009 0.551 0.864 -0.497 0.021
C -1.817 1.536 -2.926 0.031 0.037 0.023 -3.249 0.176 -1.158 0.060
C -0.606 1.329 -3.505 -0.009 0.028 0.013 1.116 -0.456 -0.448 0.014
C 0.458 0.879 -2.729 -0.017 -0.027 -0.003 1.018 0.260 0.075 0.012
H -1.085 -1.464 2.641 -0.016 0.024 0.016 0.115 -0.070 0.097 0.001
H 1.884 -2.018 3.213 0.009 0.027 0.019 -0.187 -0.086 0.019 0.002
H 1.069 -2.429 1.684 0.011 -0.010 0.015 -0.085 -0.108 0.120 -0.001
H 1.552 0.440 2.770 0.005 -0.006 0.028 -0.174 -0.362 -0.764 0.010
H 2.417 0.179 -1.045 0.000 -0.023 0.020 0.501 0.014 -0.315 0.003
H -1.082 0.764 0.272 0.003 -0.001 -0.002 0.222 0.091 -0.709 -0.001
H -2.980 1.505 -1.124 0.010 0.045 0.007 0.003 -0.308 0.106 0.007
H -2.713 1.805 -3.610 -0.031 -0.002 -0.047 1.621 -0.282 1.390 0.058
H -0.474 1.462 -4.572 -0.021 0.009 0.007 0.033 0.077 0.126 0.000
H 1.443 0.753 -3.179 -0.007 0.002 -0.007 -0.271 -0.088 -0.005 -0.001

Sum of the work: 0.349 eV. Energy above the relaxed shape: 0.358 eV

CC(C)Cc1cccc(N=[N+]=[N-])c1

26
positions, displacements, forces, work
C 0.715 -3.147 0.738 0.005 0.002 -0.010 -0.128 -0.490 -0.283 -0.001
C 0.068 -1.784 0.626 0.002 -0.008 0.016 0.097 0.612 -1.269 0.013
C -0.661 -1.381 1.881 0.023 0.020 0.000 -0.855 -1.452 0.810 0.024
C 1.134 -0.727 0.237 0.002 0.003 -0.021 -0.542 0.781 1.140 0.011
C 0.563 0.661 -0.070 0.004 0.037 -0.015 0.023 -3.343 -1.825 0.048
C 0.619 1.638 0.819 -0.001 -0.033 -0.044 1.097 2.989 3.721 0.132
C 0.098 2.914 0.564 0.046 0.007 -0.001 -1.497 0.090 -1.871 0.033
C -0.594 3.122 -0.670 -0.009 0.006 -0.021 1.721 -1.436 2.060 0.034
C -0.630 2.051 -1.563 0.014 -0.023 0.007 -1.443 1.963 -1.723 0.039
N -1.313 2.334 -2.829 -0.011 -0.030 -0.032 0.487 1.361 2.200 0.058
N -1.351 1.430 -3.617 0.002 -0.008 -0.006 -0.302 -2.590 -2.647 -0.018
N -1.450 0.639 -4.450 0.009 -0.027 -0.016 0.175 1.042 1.185 0.023
C -0.075 0.854 -1.306 0.003 0.016 -0.028 0.806 -2.063 0.354 0.020
H 1.444 -3.156 1.537 -0.003 -0.011 -0.017 0.219 -0.012 0.288 0.003
H -0.058 -3.891 0.981 -0.023 0.018 -0.001 0.345 0.068 -0.157 0.003
H 1.246 -3.448 -0.188 0.027 -0.004 -0.018 -0.438 0.180 0.449 0.010
H -0.662 -1.830 -0.215 -0.011 -0.020 0.002 0.297 0.081 0.471 0.002
H -1.147 -0.421 1.788 0.015 0.005 -0.006 -0.079 0.252 0.006 0.000
H 0.010 -1.373 2.756 0.006 -0.007 0.027 -0.119 0.121 -0.321 0.005
H -1.458 -2.158 2.112 -0.003 -0.020 0.005 0.810 0.943 -0.225 0.011
H 1.815 -0.611 1.103 -0.016 0.036 0.008 -0.108 -0.179 -0.489 0.004
H 1.688 -1.063 -0.613 -0.015 0.024 -0.012 0.455 -0.315 -0.507 0.004
H 1.142 1.511 1.814 0.029 -0.007 0.001 -0.640 -0.114 -1.287 0.010
H 0.101 3.738 1.267 -0.005 0.026 -0.017 0.266 -0.279 0.097 0.005
H -1.026 4.054 -0.872 0.004 -0.015 0.026 -0.572 0.988 -0.495 0.015
H -0.107 -0.008 -2.002 0.016 -0.040 0.000 -0.076 0.805 0.318 0.017

Sum of the work: 0.506 eV. Energy above the relaxed shape: 0.498 eV

C=C(C)CCCCC(=O)O

24
positions, displacements, forces, work
C 0.442 -0.569 -3.402 0.000 0.000 0.000 0.248 0.333 -0.058 0.000
C 0.929 -0.231 -2.207 0.000 0.000 0.000 -1.120 -1.664 1.195 0.000
C 1.829 0.827 -1.842 -0.044 -0.095 0.191 1.441 3.253 -6.649 0.821
C 0.553 -0.989 -0.964 0.000 0.000 0.000 -0.506 -0.660 -0.028 0.000
C -0.301 -0.171 0.005 0.000 0.000 0.000 0.005 -0.002 -0.018 0.000
C -0.698 -0.978 1.233 0.000 0.000 0.000 0.002 -0.038 0.020 0.000
C -1.563 -0.191 2.204 0.000 0.000 0.000 0.016 0.030 -0.029 0.000
C -0.808 0.900 2.912 0.000 0.000 0.000 -0.004 0.008 0.022 0.000
O 0.387 1.031 2.943 0.000 0.000 0.000 -0.005 -0.001 -0.007 0.000
O -1.643 1.740 3.561 0.000 0.000 0.000 0.002 -0.008 -0.008 0.000
H -0.231 -1.408 -3.516 0.000 0.000 0.000 0.031 0.020 0.071 0.000
H 0.706 -0.017 -4.295 0.000 0.000 0.000 0.023 0.023 0.019 0.000
H 2.809 0.584 -1.585 0.000 0.000 0.000 1.290 -0.786 1.110 0.000
H 2.096 1.397 -2.985 0.000 0.000 0.000 -0.570 -1.298 2.854 0.000
H 1.458 1.676 -1.363 0.000 0.000 0.000 -0.758 0.864 1.413 0.000
H 1.462 -1.307 -0.443 0.000 0.000 0.000 -0.012 0.012 -0.035 0.000
H 0.009 -1.894 -1.244 0.000 0.000 0.000 -0.046 -0.074 0.104 0.000
H 0.245 0.718 0.322 0.000 0.000 0.000 -0.017 -0.006 0.017 0.000
H -1.201 0.170 -0.516 0.000 0.000 0.000 -0.007 -0.002 -0.001 0.000
H -1.246 -1.869 0.920 0.000 0.000 0.000 0.002 0.011 0.005 0.000
H 0.200 -1.318 1.752 0.000 0.000 0.000 -0.012 0.005 -0.015 0.000
H -2.421 0.261 1.703 0.000 0.000 0.000 -0.001 -0.001 -0.001 0.000
H -1.973 -0.835 2.984 0.000 0.000 0.000 -0.007 -0.022 0.019 0.000
H -1.082 2.383 4.012 0.000 0.000 0.000 0.005 0.003 -0.001 0.000

Sum of the work: 0.821 eV. Energy above the relaxed shape: 0.975 eV

FC(F)(F)OC/N=C/Cc1ccccc1

25
positions, displacements, forces, work
F -1.582 -2.901 3.414 0.000 0.000 0.000 -0.025 -0.075 0.034 0.000
C -0.590 -2.080 3.705 0.000 0.000 0.000 -0.091 -0.049 -0.155 0.000
F 0.320 -2.758 4.415 0.000 0.000 0.000 0.002 -0.030 0.037 0.000
F -1.062 -1.121 4.512 0.000 0.000 0.000 -0.015 0.035 0.054 0.000
O -0.092 -1.593 2.566 0.000 0.000 0.000 0.149 1.049 0.722 0.000
C 0.949 -0.548 2.791 -0.045 0.103 0.067 3.884 -7.747 -5.122 0.658
N 1.502 -0.199 1.475 0.000 0.000 0.000 -0.428 0.898 1.116 0.000
C 1.004 -0.621 0.387 0.000 0.000 0.000 -0.171 -0.134 0.365 0.000
C 1.514 -0.130 -0.933 0.000 0.000 0.000 0.139 -0.129 -0.033 0.000
C 0.415 0.580 -1.685 0.000 0.000 0.000 -0.003 0.008 0.042 0.000
C -0.314 -0.069 -2.679 0.000 0.000 0.000 0.003 -0.010 0.009 0.000
C -1.357 0.580 -3.331 0.000 0.000 0.000 -0.010 0.027 -0.004 0.000
C -1.680 1.890 -2.996 0.000 0.000 0.000 0.022 -0.015 0.020 0.000
C -0.955 2.547 -2.005 0.000 0.000 0.000 -0.016 -0.001 -0.023 0.000
C 0.083 1.894 -1.353 0.000 0.000 0.000 0.001 -0.037 -0.002 0.000
H 0.628 0.208 3.285 0.000 0.000 0.000 -2.271 4.903 3.081 0.000
H 1.798 -1.134 3.276 0.000 0.000 0.000 -1.111 1.201 -0.105 0.000
H 0.174 -1.328 0.364 0.000 0.000 0.000 -0.064 0.062 -0.015 0.000
H 1.861 -0.985 -1.518 0.000 0.000 0.000 -0.001 0.015 -0.024 0.000
H 2.360 0.531 -0.753 0.000 0.000 0.000 0.004 0.009 -0.001 0.000
H -0.062 -1.087 -2.946 0.000 0.000 0.000 0.002 -0.001 0.002 0.000
H -1.914 0.065 -4.100 0.000 0.000 0.000 0.000 -0.003 -0.006 0.000
H -2.489 2.396 -3.502 0.000 0.000 0.000 -0.008 0.007 -0.010 0.000
H -1.202 3.566 -1.742 0.000 0.000 0.000 0.005 0.003 0.004 0.000
H 0.643 2.402 -0.579 0.000 0.000 0.000 0.003 0.011 0.011 0.000

Sum of the work: 0.658 eV. Energy above the relaxed shape: 0.601 eV

C=C[C@H](CCl)O/C=C/[N+](=O)[O-]

19
positions, displacements, forces, work
C 1.290 0.552 1.933 -0.032 0.081 0.025 4.929 -1.946 3.883 0.109
C 0.071 0.540 1.638 0.003 -0.046 0.161 3.641 2.291 -11.567 0.978
C -0.212 1.022 0.060 0.075 0.030 -0.019 -6.983 -0.317 5.986 0.323
C -1.030 2.331 0.164 -0.128 -0.045 0.089 20.662 2.075 -8.158 1.732
Cl -1.203 2.951 -1.487 0.011 0.008 0.093 -0.593 0.187 -0.793 0.039
O -1.370 0.222 -0.362 -0.086 0.103 0.101 3.848 -4.855 -1.950 0.514
C -0.796 -1.057 -0.916 0.100 0.019 -0.007 -8.172 0.751 -0.576 0.399
C 0.336 -1.641 -1.042 -0.006 -0.058 -0.150 7.713 6.695 3.649 0.491
N 0.779 -2.796 -1.598 0.224 0.100 -0.148 -29.039 6.706 -3.474 2.660
O -0.296 -3.508 -1.844 0.099 0.010 0.064 -0.864 0.845 -1.827 0.097
O 1.629 -3.308 -1.437 -0.081 -0.003 -0.016 28.587 -12.533 4.023 1.171
H 2.133 0.584 1.247 -0.028 -0.052 0.002 -0.245 0.220 0.186 0.002
H 1.467 0.226 3.004 -0.077 0.016 0.072 0.610 0.753 -1.203 0.061
H -0.639 0.556 2.212 0.130 0.145 0.069 -7.664 -0.293 5.833 0.318
H 0.488 0.936 -0.668 -0.105 -0.047 -0.100 2.625 0.335 -1.583 0.067
H -1.781 2.374 0.545 0.069 0.006 -0.061 -15.223 0.134 8.262 0.777
H -0.199 3.118 0.540 0.023 0.038 -0.003 -2.363 -1.552 -0.001 0.057
H -1.652 -1.717 -1.334 0.059 -0.066 -0.010 1.210 1.600 0.722 0.021
H 1.351 -1.122 -0.524 0.115 0.023 -0.033 -2.683 -1.096 -1.412 0.144

Sum of the work: 9.960 eV. Energy above the relaxed shape: 9.358 eV